Computed conformers (gas phase, atoms numbered as in the SMILES, hydrogens last, ±0.004 eV)

C[C@@H](COc1ncn[nH]1)[C@@]1(C(F)F)[C@@H](C)O[C@H](O)[C@@H](Cl)[C@H]1P(C)C

conformer: shape | energy above the lowest (eV)
1: C1-C2-C3-O4 57°; C2-C3-O4-C5 170°; C3-O4-C5-N6 4°; C1-C2-C10-C11 -47°; C2-C10-C11-F12 -174°; C2 on C10 axial; C11 on C10 equatorial; C15 on C14 equatorial; O18 on C17 axial; Cl20 on C19 axial; P22 on C21 equatorial | 0.000
2: C1-C2-C3-O4 -73°; C2-C3-O4-C5 -82°; C3-O4-C5-N6 -6°; C1-C2-C10-C11 -156°; C2-C10-C11-F12 74°; C2 on C10 axial; C11 on C10 equatorial; C15 on C14 equatorial; O18 on C17 axial; Cl20 on C19 axial; P22 on C21 equatorial | 0.131
3: C1-C2-C3-O4 -149°; C2-C3-O4-C5 78°; C3-O4-C5-N6 -2°; C1-C2-C10-C11 -69°; C2-C10-C11-F12 38°; C2 on C10 equatorial; C11 on C10 axial; C15 on C14 axial; O18 on C17 equatorial; Cl20 on C19 equatorial; P22 on C21 axial | 0.202
4: C1-C2-C3-O4 65°; C2-C3-O4-C5 -177°; C3-O4-C5-N6 1°; C1-C2-C10-C11 -69°; C2-C10-C11-F12 174°; C2 on C10 axial; C11 on C10 equatorial; C15 on C14 equatorial; O18 on C17 axial; Cl20 on C19 axial; P22 on C21 equatorial | 0.262
5: C1-C2-C3-O4 -70°; C2-C3-O4-C5 171°; C3-O4-C5-N6 -5°; C1-C2-C10-C11 -63°; C2-C10-C11-F12 177°; C2 on C10 axial; C11 on C10 equatorial; C15 on C14 equatorial; O18 on C17 axial; Cl20 on C19 axial; P22 on C21 equatorial | 0.300

C[C@@H](COc1ncn[nH]1)[C@]1(C(F)F)[C@@H](C)O[C@H](O)[C@H](Cl)[C@H]1P(C)C

1: C1-C2-C3-O4 -173°; C2-C3-O4-C5 -152°; C3-O4-C5-N6 -22°; C1-C2-C10-C11 30°; C2-C10-C11-F12 55°; C2 on C10 equatorial; C11 on C10 axial; C15 on C14 equatorial; O18 on C17 axial; Cl20 on C19 equatorial; P22 on C21 equatorial | 0.000
2: C1-C2-C3-O4 -65°; C2-C3-O4-C5 111°; C3-O4-C5-N6 0°; C1-C2-C10-C11 32°; C2-C10-C11-F12 175°; C2 on C10 equatorial; C11 on C10 axial; C15 on C14 equatorial; O18 on C17 axial; Cl20 on C19 equatorial; P22 on C21 equatorial | 0.036
3: C1-C2-C3-O4 -64°; C2-C3-O4-C5 108°; C3-O4-C5-N6 -2°; C1-C2-C10-C11 -164°; C2-C10-C11-F12 -169°; C2 on C10 equatorial; C11 on C10 axial; C15 on C14 equatorial; O18 on C17 axial; Cl20 on C19 equatorial; P22 on C21 equatorial | 0.059
4: C1-C2-C3-O4 -66°; C2-C3-O4-C5 123°; C3-O4-C5-N6 -1°; C1-C2-C10-C11 38°; C2-C10-C11-F12 52°; C2 on C10 equatorial; C11 on C10 axial; C15 on C14 equatorial; O18 on C17 axial; Cl20 on C19 equatorial; P22 on C21 equatorial | 0.066
5: C1-C2-C3-O4 -71°; C2-C3-O4-C5 177°; C3-O4-C5-N6 2°; C1-C2-C10-C11 41°; C2-C10-C11-F12 -73° | 0.149

C[C@@H]1O[C@@H](O)[C@H](Cl)[C@H](P(C)C)[C@]1(C(F)F)[C@@H](C)COc1ncn[nH]1

1: O3-C4-O5-H30 -60°; C6-C8-P9-C10 -39°; C8-C12-C13-F14 64°; C8-C12-C16-C17 81°; C12-C16-C18-O19 74°; C1 on C2 equatorial; O5 on C4 axial; Cl7 on C6 axial; P9 on C8 equatorial; C13 on C12 equatorial; C16 on C12 axial | 0.000
2: O3-C4-O5-H30 -60°; C6-C8-P9-C10 -44°; C8-C12-C13-F14 61°; C8-C12-C16-C17 91°; C12-C16-C18-O19 -75°; C1 on C2 equatorial; O5 on C4 axial; Cl7 on C6 axial; P9 on C8 equatorial; C13 on C12 equatorial; C16 on C12 axial | 0.088
3: O3-C4-O5-H30 -61°; C6-C8-P9-C10 31°; C8-C12-C13-F14 167°; C8-C12-C16-C17 144°; C12-C16-C18-O19 144°; C1 on C2 equatorial; O5 on C4 axial; Cl7 on C6 axial; P9 on C8 equatorial; C13 on C12 equatorial; C16 on C12 axial | 0.156
4: O3-C4-O5-H30 -67°; C6-C8-P9-C10 77°; C8-C12-C13-F14 174°; C8-C12-C16-C17 -69°; C12-C16-C18-O19 93° | 0.175
5: O3-C4-O5-H30 69°; C6-C8-P9-C10 -25°; C8-C12-C13-F14 59°; C8-C12-C16-C17 -82°; C12-C16-C18-O19 67°; C1 on C2 equatorial; O5 on C4 axial; Cl7 on C6 axial; P9 on C8 equatorial; C13 on C12 equatorial; C16 on C12 axial | 0.185

c1coc([C@H]2CC[C@H]([C@@H]3CO3)CC2)c1

1: O3-C4-C5-C6 174°; C7-C8-C9-C10 141°; C4 on C5 equatorial; C9 on C8 equatorial | 0.000
2: O3-C4-C5-C6 -61°; C7-C8-C9-C10 142°; C4 on C5 equatorial; C9 on C8 equatorial | 0.008
3: O3-C4-C5-C6 119°; C7-C8-C9-C10 18°; C4 on C5 equatorial; C9 on C8 equatorial | 0.087
4: O3-C4-C5-C6 114°; C7-C8-C9-C10 -99°; C4 on C5 equatorial; C9 on C8 equatorial | 0.090
5: O3-C4-C5-C6 -59°; C7-C8-C9-C10 145° | 0.276

O[C@@H](CF)C1CCC1

1: H9-O1-C2-C3 55°; O1-C2-C3-F4 -60°; O1-C2-C5-C6 65° | 0.000
2: H9-O1-C2-C3 53°; O1-C2-C3-F4 -60°; O1-C2-C5-C6 65° | 0.029
3: H9-O1-C2-C3 52°; O1-C2-C3-F4 -57°; O1-C2-C5-C6 53° | 0.035
4: H9-O1-C2-C3 53°; O1-C2-C3-F4 -61°; O1-C2-C5-C6 178° | 0.075
5: H9-O1-C2-C3 52°; O1-C2-C3-F4 -59°; O1-C2-C5-C6 -174° | 0.087

C[S@@](=O)c1cccc(-c2ccncc2)c1

1: C1-S2-C4-C5 78°; C7-C8-C9-C10 -36° | 0.000
2: C1-S2-C4-C5 76°; C7-C8-C9-C10 35° | 0.006
3: C1-S2-C4-C5 -101°; C7-C8-C9-C10 38° | 0.010